Computed tautomers (isolated molecules, 298.15 K, ±0.5 kcal/mol)

| tautomer A | tautomer B | ΔH (A to B) (kcal/mol) | ΔG (A to B) (kcal/mol) |
| --- | --- | --- | --- |
| NC(=O)CC(O)CCO | NC(O)=CC(O)CCO | 22.9 | 23.4 |
| NC(=O)CC(O)CCO | N=C(O)CC(O)CCO | 14.6 | 15.8 |
| CC(=O)Nc1nc(-c2ccccc2)cs1 | CC(O)=Nc1nc(-c2ccccc2)cs1 | 4.6 | 5.4 |
| CC(=O)Nc1nc(-c2ccccc2)cs1 | CC(=O)N=c1[nH]c(-c2ccccc2)cs1 | 7.6 | 7.8 |
| CC(=O)Nc1nc(-c2ccccc2)cs1 | C=C(O)Nc1nc(-c2ccccc2)cs1 | 22.9 | 23.4 |
| CC(=O)Nc1nc(-c2ccccc2)cs1 | C=C(O)N=c1[nH]c(-c2ccccc2)cs1 | 30.5 | 31.0 |
| NC(=O)COC(=O)CC=O | NC(O)=COC(=O)CC=O | 25.2 | 25.1 |
| NC(=O)COC(=O)CC=O | NC(=O)COC(O)=CC=O | 8.4 | 9.0 |
| NC(=O)COC(=O)CC=O | NC(O)=COC(=O)C=CO | 23.8 | 24.5 |